Computed bonds broken and formed (gas phase, 298.15 K, bond dissociation enthalpies in kJ/mol, ±2 kJ/mol):

Cc1nc2ccc(C3CC3)cc2[nH]1 + ClCl -> Cl + ClCc1nc2ccc(C3CC3)cc2[nH]1; broken H-C in Cc1nc2ccc(C3CC3)cc2[nH]1 376.7, Cl-Cl in ClCl 242.0; formed H-Cl in Cl 431.1, C-Cl in ClCc1nc2ccc(C3CC3)cc2[nH]1 297.0; ΔH 618.7 - 728.1 = -109.4 kJ/mol

Cc1nc2ccc(Cc3ccccc3)cc2[nH]1 + CCl -> Cc1ccc2nc(C)[nH]c2c1 + ClCc1ccccc1; broken C-C in Cc1nc2ccc(Cc3ccccc3)cc2[nH]1 380.1, C-Cl in CCl 349.7; formed C-C in Cc1ccc2nc(C)[nH]c2c1 431.4, C-Cl in ClCc1ccccc1 299.6; ΔH 729.8 - 731.0 = -1.2 kJ/mol

Cc1nc2ccc(N)cc2[nH]1 + CCl -> CCc1nc2ccc(N)cc2[nH]1 + Cl; broken C-H in Cc1nc2ccc(N)cc2[nH]1 372.9, C-Cl in CCl 349.7; formed C-C in CCc1nc2ccc(N)cc2[nH]1 320.3, H-Cl in Cl 431.1; ΔH 722.6 - 751.4 = -28.8 kJ/mol

Cc1nc2ccc(S)cc2[nH]1 + N -> NCc1nc2ccc(S)cc2[nH]1 + [H][H]; broken C-H in Cc1nc2ccc(S)cc2[nH]1 377.0, N-H in N 448.6; formed C-N in NCc1nc2ccc(S)cc2[nH]1 314.6, H-H in [H][H] 435.4; ΔH 825.6 - 750.0 = 75.6 kJ/mol

Cc1nc2ccccc2[nH]1 + ClCl -> ClCc1nc2ccccc2[nH]1 + Cl; broken C-H in Cc1nc2ccccc2[nH]1 378.9, Cl-Cl in ClCl 242.0; formed C-Cl in ClCc1nc2ccccc2[nH]1 298.7, H-Cl in Cl 431.1; ΔH 620.9 - 729.8 = -108.9 kJ/mol

Clc1ccc2nc(Cc3ccccc3)[nH]c2c1 + Cl -> ClCc1nc2ccc(Cl)cc2[nH]1 + c1ccccc1; broken C-C in Clc1ccc2nc(Cc3ccccc3)[nH]c2c1 385.3, Cl-H in Cl 431.1; formed C-Cl in ClCc1nc2ccc(Cl)cc2[nH]1 297.6, C-H in c1ccccc1 471.0; ΔH 816.4 - 768.6 = 47.8 kJ/mol